Relaxed molecules: calculated positions (Å); atoms in the order of the SMILES, hydrogens last

N[C@@](O)(CC(F)F)c1ccc(Cl)cc1:

| atom | x (Å) | y (Å) | z (Å) |
| --- | --- | --- | --- |
| N1 | 1.322 | -0.855 | -1.374 |
| C2 | 0.454 | 0.169 | -0.859 |
| O3 | 0.948 | 1.500 | -1.060 |
| C4 | -0.885 | 0.153 | -1.602 |
| C5 | -0.813 | 0.668 | -3.016 |
| F6 | -2.062 | 0.661 | -3.554 |
| F7 | -0.048 | -0.152 | -3.798 |
| C8 | 0.214 | -0.079 | 0.624 |
| C9 | 0.265 | -1.367 | 1.156 |
| C10 | 0.017 | -1.588 | 2.506 |
| C11 | -0.295 | -0.512 | 3.324 |
| Cl12 | -0.599 | -0.778 | 5.007 |
| C13 | -0.366 | 0.777 | 2.814 |
| C14 | -0.115 | 0.986 | 1.463 |
| H15 | 1.488 | -0.725 | -2.362 |
| H16 | 2.208 | -0.858 | -0.885 |
| H17 | 1.762 | 1.592 | -0.557 |
| H18 | -1.282 | -0.860 | -1.614 |
| H19 | -1.584 | 0.795 | -1.069 |
| H20 | -0.409 | 1.672 | -3.098 |
| H21 | 0.503 | -2.198 | 0.508 |
| H22 | 0.062 | -2.585 | 2.922 |
| H23 | -0.615 | 1.601 | 3.465 |
| H24 | -0.171 | 1.985 | 1.058 |

Bonds of each atom but hydrogen, with their lengths:
N1: C2 1.438, H15 1.010, H16 1.012
C2: N1 1.438, O3 1.434, C4 1.531, C8 1.523
O3: C2 1.434, H17 0.961
C4: C2 1.531, C5 1.507, H18 1.088, H19 1.089
C5: C4 1.507, F6 1.360, F7 1.367, H20 1.085
F6: C5 1.360
F7: C5 1.367
C8: C2 1.523, C9 1.394, C14 1.395
C9: C8 1.394, C10 1.390, H21 1.080
C10: C9 1.390, C11 1.387, H22 1.081
C11: C10 1.387, Cl12 1.731, C13 1.388
Cl12: C11 1.731
C13: C11 1.388, C14 1.390, H23 1.079
C14: C8 1.395, C13 1.390, H24 1.079

Aromatic bonds: C8:C9, C8:C14, C9:C10, C10:C11, C11:C13, C13:C14

N=C(CCC(=O)O)OCC(F)F:

| atom | x (Å) | y (Å) | z (Å) |
| --- | --- | --- | --- |
| N1 | 0.934 | -1.455 | 0.229 |
| C2 | 0.216 | -0.823 | -0.601 |
| C3 | -1.266 | -0.920 | -0.828 |
| C4 | -2.012 | 0.131 | -0.012 |
| C5 | -2.034 | -0.205 | 1.455 |
| O6 | -1.728 | -1.265 | 1.935 |
| O7 | -2.469 | 0.831 | 2.194 |
| O8 | 0.748 | 0.128 | -1.407 |
| C9 | 2.142 | 0.364 | -1.265 |
| C10 | 2.436 | 1.203 | -0.046 |
| F11 | 1.799 | 2.399 | -0.144 |
| F12 | 3.771 | 1.454 | -0.027 |
| H13 | 0.356 | -2.100 | 0.759 |
| H14 | -1.609 | -1.912 | -0.547 |
| H15 | -1.465 | -0.762 | -1.886 |
| H16 | -1.577 | 1.122 | -0.142 |
| H17 | -3.051 | 0.203 | -0.336 |
| H18 | -2.477 | 0.530 | 3.112 |
| H19 | 2.687 | -0.574 | -1.188 |
| H20 | 2.446 | 0.919 | -2.148 |
| H21 | 2.152 | 0.736 | 0.893 |

Bonds of each atom but hydrogen, with their lengths:
N1: C2 1.266, H13 1.015
C2: N1 1.266, C3 1.502, O8 1.355
C3: C2 1.502, C4 1.525, H14 1.087, H15 1.088
C4: C3 1.525, C5 1.505, H16 1.090, H17 1.091
C5: C4 1.505, O6 1.203, O7 1.345
O6: C5 1.203
O7: C5 1.345, H18 0.966
O8: C2 1.355, C9 1.421
C9: O8 1.421, C10 1.509, H19 1.088, H20 1.086
C10: C9 1.509, F11 1.359, F12 1.359, H21 1.086
F11: C10 1.359
F12: C10 1.359

Double bonds: N1=C2, C5=O6

CC(=O)CC[C@@H](Cl)[N+](=O)[O-]:

| atom | x (Å) | y (Å) | z (Å) |
| --- | --- | --- | --- |
| C1 | 2.308 | -1.177 | -0.443 |
| C2 | 1.172 | -0.705 | 0.420 |
| O3 | 0.685 | -1.397 | 1.288 |
| C4 | 0.656 | 0.693 | 0.147 |
| C5 | -0.663 | 1.000 | 0.840 |
| C6 | -1.794 | 0.096 | 0.386 |
| Cl7 | -3.327 | 0.572 | 1.101 |
| N8 | -1.890 | 0.181 | -1.120 |
| O9 | -1.383 | -0.753 | -1.726 |
| O10 | -2.370 | 1.179 | -1.619 |
| H11 | 1.929 | -1.349 | -1.452 |
| H12 | 3.083 | -0.414 | -0.513 |
| H13 | 2.719 | -2.100 | -0.047 |
| H14 | 0.593 | 0.846 | -0.933 |
| H15 | 1.419 | 1.392 | 0.499 |
| H16 | -0.566 | 0.855 | 1.915 |
| H17 | -0.959 | 2.031 | 0.655 |
| H18 | -1.611 | -0.948 | 0.603 |

Bonds of each atom but hydrogen, with their lengths:
C1: C2 1.503, H11 1.091, H12 1.090, H13 1.085
C2: C1 1.503, O3 1.212, C4 1.515
O3: C2 1.212
C4: C2 1.515, C5 1.521, H14 1.093, H15 1.093
C5: C4 1.521, C6 1.517, H16 1.089, H17 1.088
C6: C5 1.517, Cl7 1.757, N8 1.511, H18 1.082
Cl7: C6 1.757
N8: C6 1.511, O9 1.223, O10 1.215
O9: N8 1.223
O10: N8 1.215

Double bonds: C2=O3, N8=O9

C6 [C@@H]: H18, Cl7, N8 clockwise seen from C5

CC(=O)CC(=N)C[Si](C)(C)C:

| atom | x (Å) | y (Å) | z (Å) |
| --- | --- | --- | --- |
| C1 | 0.562 | 3.956 | -1.077 |
| C2 | 1.182 | 2.679 | -0.585 |
| O3 | 2.027 | 2.646 | 0.281 |
| C4 | 0.650 | 1.399 | -1.211 |
| C5 | -0.541 | 0.944 | -0.396 |
| N6 | -1.705 | 1.219 | -0.844 |
| C7 | -0.232 | 0.216 | 0.874 |
| Si8 | -0.181 | -1.661 | 0.635 |
| C9 | -1.897 | -2.237 | 0.183 |
| C10 | 0.364 | -2.426 | 2.246 |
| C11 | 1.014 | -2.111 | -0.727 |
| H12 | 0.853 | 4.787 | -0.441 |
| H13 | 0.899 | 4.141 | -2.098 |
| H14 | -0.522 | 3.850 | -1.112 |
| H15 | 1.443 | 0.654 | -1.181 |
| H16 | 0.323 | 1.577 | -2.234 |
| H17 | -2.418 | 0.890 | -0.194 |
| H18 | -1.004 | 0.424 | 1.620 |
| H19 | 0.726 | 0.551 | 1.277 |
| H20 | -2.610 | -2.018 | 0.978 |
| H21 | -1.912 | -3.315 | 0.013 |
| H22 | -2.247 | -1.753 | -0.729 |
| H23 | 1.364 | -2.090 | 2.522 |
| H24 | 0.386 | -3.515 | 2.174 |
| H25 | -0.314 | -2.160 | 3.059 |
| H26 | 1.052 | -3.195 | -0.849 |
| H27 | 2.026 | -1.768 | -0.504 |
| H28 | 0.713 | -1.683 | -1.683 |

Bonds of each atom but hydrogen, with their lengths:
C1: C2 1.502, H12 1.086, H13 1.091, H14 1.090
C2: C1 1.502, O3 1.210, C4 1.521
O3: C2 1.210
C4: C2 1.521, C5 1.513, H15 1.088, H16 1.089
C5: C4 1.513, N6 1.277, C7 1.496
N6: C5 1.277, H17 1.019
C7: C5 1.496, Si8 1.893, H18 1.094, H19 1.092
Si8: C7 1.893, C9 1.866, C10 1.865, C11 1.867
C9: Si8 1.866, H20 1.090, H21 1.091, H22 1.090
C10: Si8 1.865, H23 1.090, H24 1.092, H25 1.092
C11: Si8 1.867, H26 1.092, H27 1.092, H28 1.090

Double bonds: C2=O3, C5=N6

C=Cc1ncccc1C(=O)OC:

| atom | x (Å) | y (Å) | z (Å) |
| --- | --- | --- | --- |
| C1 | -1.865 | 1.442 | 2.537 |
| C2 | -1.320 | 1.140 | 1.355 |
| C3 | -0.415 | -0.008 | 1.172 |
| N4 | -0.142 | -0.724 | 2.276 |
| C5 | 0.686 | -1.756 | 2.190 |
| C6 | 1.322 | -2.141 | 1.014 |
| C7 | 1.061 | -1.407 | -0.127 |
| C8 | 0.173 | -0.332 | -0.068 |
| C9 | -0.134 | 0.407 | -1.324 |
| O10 | -1.135 | 1.041 | -1.552 |
| O11 | 0.855 | 0.270 | -2.224 |
| C12 | 0.604 | 0.920 | -3.476 |
| H13 | -2.521 | 2.295 | 2.632 |
| H14 | -1.665 | 0.844 | 3.413 |
| H15 | -1.540 | 1.735 | 0.485 |
| H16 | 0.855 | -2.303 | 3.110 |
| H17 | 1.994 | -2.985 | 1.002 |
| H18 | 1.526 | -1.659 | -1.068 |
| H19 | 0.490 | 1.990 | -3.328 |
| H20 | 1.471 | 0.708 | -4.091 |
| H21 | -0.299 | 0.524 | -3.932 |

Bonds of each atom but hydrogen, with their lengths:
C1: C2 1.336, H13 1.080, H14 1.079
C2: C1 1.336, C3 1.473, H15 1.077
C3: C2 1.473, N4 1.344, C8 1.410
N4: C3 1.344, C5 1.326
C5: N4 1.326, C6 1.391, H16 1.084
C6: C5 1.391, C7 1.382, H17 1.079
C7: C6 1.382, C8 1.396, H18 1.079
C8: C3 1.410, C7 1.396, C9 1.489
C9: C8 1.489, O10 1.207, O11 1.344
O10: C9 1.207
O11: C9 1.344, C12 1.433
C12: O11 1.433, H19 1.086, H20 1.084, H21 1.086

Double bonds: C1=C2, C9=O10
Aromatic bonds: C3:N4, C3:C8, N4:C5, C5:C6, C6:C7, C7:C8

C=C/N=C/C=C\Cl:

| atom | x (Å) | y (Å) | z (Å) |
| --- | --- | --- | --- |
| C1 | 2.622 | -1.425 | -0.583 |
| C2 | 1.766 | -0.448 | -0.273 |
| N3 | 0.393 | -0.696 | -0.204 |
| C4 | -0.351 | 0.304 | 0.104 |
| C5 | -1.786 | 0.140 | 0.194 |
| C6 | -2.657 | 1.102 | 0.515 |
| Cl7 | -2.207 | 2.724 | 0.884 |
| H8 | 3.682 | -1.232 | -0.638 |
| H9 | 2.259 | -2.421 | -0.785 |
| H10 | 2.112 | 0.563 | -0.066 |
| H11 | 0.066 | 1.294 | 0.302 |
| H12 | -2.177 | -0.845 | -0.019 |
| H13 | -3.721 | 0.935 | 0.567 |

Bonds of each atom but hydrogen, with their lengths:
C1: C2 1.335, H8 1.079, H9 1.079
C2: C1 1.335, N3 1.397, H10 1.088
N3: C2 1.397, C4 1.284
C4: N3 1.284, C5 1.447, H11 1.092
C5: C4 1.447, C6 1.337, H12 1.081
C6: C5 1.337, Cl7 1.723, H13 1.078
Cl7: C6 1.723

Double bonds: C1=C2, N3=C4, C5=C6

N3=C4 E: C2 and C5 on opposite sides
C5=C6 Z: C4 and Cl7 on the same side